**Calculated reaction energies (isolated molecules, 298.15 K, ±0.8 kcal/mol)**

{"reaction": "C=Cc1cccc(C(=O)NCS)c1 + ClCl (chlorine) -> C=Cc1ccc(Cl)c(C(=O)NCS)c1 + Cl (hydrogen chloride)", "type": "chlorination of the aromatic ring", "reaction_enthalpy_kcal_per_mol": -26.9, "gibbs_energy_of_reaction_kcal_per_mol": -26.1}
{"reaction": "Cc1cc(C(F)(F)F)ccc1[N+](=O)[O-] + ClCl (chlorine) -> O=[N+]([O-])c1ccc(C(F)(F)F)cc1CCl + Cl (hydrogen chloride)", "type": "chlorination of a saturated carbon", "reaction_enthalpy_kcal_per_mol": -24.6, "gibbs_energy_of_reaction_kcal_per_mol": -24.1}